Computed reaction energies (gas phase, 298.15 K, ±0.7 kcal/mol)

reaction: reaction enthalpy (kcal/mol), ΔG (kcal/mol), log10 K
NCc1cc(F)c(C(N)=O)o1 + ClCl → NCc1oc(C(N)=O)c(F)c1Cl + Cl: -24.5, -24.1, 17.7
NCc1cc(F)c(C(N)=O)o1 + O[N+](=O)[O-] → NCc1oc(C(N)=O)c(F)c1[N+](=O)[O-] + O: -22.9, -21.0, 15.4
NCc1cc(F)c(C(N)=O)o1 + C → Cc1oc(CN)cc1F + NC=O: 6.4, 4.2, -3.1
NCc1cc(F)c(C(N)=O)o1 + ClCl → NC(=O)c1oc(C(N)Cl)cc1F + Cl: -31.9, -30.8, 22.6